## Enthalpies of isomers (computed, isolated molecules, 298.15 K)

### C11H14BrCl (±2 kJ/mol)

isomer: enthalpy above the lowest of these (kJ/mol)
CC[C@@H](Br)CCc1ccc(Cl)cc1: 0.0
Cc1ccc([C@@H](Br)CCCCl)cc1: 1.0
CC(C)C[C@@H](Br)c1ccc(Cl)cc1: 4.8

### C12H13FN2O2 (±3 kJ/mol)

C=C[C@@H](N/C=C/CF)c1ccc([N+](=O)[O-])cc1: 147.8
OCCN(Cc1ccccc1)c1oncc1F: 0.0

### C13H20N4O2S2 (±4 kJ/mol)

O=S(=O)(Nc1cncnc1)[C@@]12CSCC[C@@H]1CCCCN2: 36.5
CC(=O)[C@@]1(C)SC[C@@H]([C@@H](C)CN)[C@@H]1NC(=O)c1cnns1: 0.0

### C13H12 (±2 kJ/mol)

CC#CCC=C=Cc1ccccc1: 25.4
CC#CC1=C[C@@H](c2ccccc2)C1: 0.0

### C8H11F3O2 (±1 kJ/mol)

O/C(=C/OC(F)(F)F)CC1CCC1: 14.4
O/C(=C\OC(F)(F)F)CC1CCC1: 0.0

### C12H26Si (±1 kJ/mol)

CC(C)(C)[C@@H]1CC[C@@H]([Si](C)(C)C)C1: 0.1
CC(C)(C)[C@@H]1CC[C@H]([Si](C)(C)C)C1: 0.0

### C7H13NO3 (±2 kJ/mol)

NC(=O)C[C@@H](O)[C@@H](O)C1CC1: 93.0
CC(=O)C[C@@H](O)C(=O)CCN: 82.6
CO[C@@H](O)/C=C\C(=O)N(C)C: 156.6
NC[C@@H](O)/C=C/C(=O)CCO: 156.0
NC(=O)[C@@H](O)[C@H](O)CC1CC1: 94.7
CC(=O)CC(=O)[C@@H](O)N(C)C: 120.5
COC[C@@H](O)[C@H](O)CCC#N: 145.4
CC(C)CC(=O)[C@@H](O)C(N)=O: 0.0

### C14H16O3 (±1.1 kJ/mol)

C=C(CO/C=C/C(=O)OC)Cc1ccccc1: 0.0
C=C(CO/C=C\C(=O)OC)Cc1ccccc1: 9.0